**Calculated reaction energies (isolated molecules, 298.15 K, ±0.7 kcal/mol)**

{"reaction": "CCC=CC(=O)CC(C)(C)C + C (methane) -> CC (ethane) + CCC=CC(=O)CC(C)C", "delta_h_kcal_per_mol": 4.2}
{"reaction": "CCC=CC(=O)CC(C)(C)C + ClCl (chlorine) -> CC(Cl)C=CC(=O)CC(C)(C)C + Cl (hydrogen chloride)", "delta_h_kcal_per_mol": -29.7}
{"reaction": "CCC=CC(=O)CC(C)(C)C + O (water) -> CCC(O)CC(=O)CC(C)(C)C", "delta_h_kcal_per_mol": -11.5}
{"reaction": "CCC=CC(=O)CC(C)(C)C + O (water) -> CCCC(O)C(=O)CC(C)(C)C", "delta_h_kcal_per_mol": -10.1}
{"reaction": "CCC=CC(=O)CC(C)(C)C + ClCl (chlorine) -> CC(C)(C)CC(=O)C=CCCCl + Cl (hydrogen chloride)", "delta_h_kcal_per_mol": -27.8}
{"reaction": "CCC=CC(=O)CC(C)(C)C + C (methane) -> CC (ethane) + CC=CC(=O)CC(C)(C)C", "delta_h_kcal_per_mol": 2.4}
{"reaction": "CCC=CC(=O)CC(C)(C)C + CO (methanol) -> CCC=CC(O)(CC(C)(C)C)OC", "delta_h_kcal_per_mol": -3.8}
{"reaction": "CCC=CC(=O)CC(C)(C)C + [H][H] (hydrogen) -> CCC=CC(O)CC(C)(C)C", "delta_h_kcal_per_mol": -11.0}
{"reaction": "CCC=CC(=O)CC(C)C + C (methane) -> CC (ethane) + CCC=CC(=O)CCC", "delta_h_kcal_per_mol": 4.3}
{"reaction": "CCC=CC(=O)CC(C)C + Br (hydrogen bromide) -> CCC(Br)CC(=O)CC(C)C", "delta_h_kcal_per_mol": -16.6}
{"reaction": "CCC=CC(=O)CC(C)C + Br (hydrogen bromide) -> CCCC(Br)C(=O)CC(C)C", "delta_h_kcal_per_mol": -14.5}
{"reaction": "CCC=CC(=O)CC(C)C + CO (methanol) -> CCC=CC(O)(CC(C)C)OC", "delta_h_kcal_per_mol": -4.0}
{"reaction": "CCC=CC(=O)CC(C)C + O (water) -> CCCC(O)C(=O)CC(C)C", "delta_h_kcal_per_mol": -10.3}
{"reaction": "CCC=CC(=O)CC(C)C + NO (hydroxylamine) -> CCC=CC(CC(C)C)=NO + O (water)", "delta_h_kcal_per_mol": -11.9}
{"reaction": "CCC=CC(=O)CC(C)C + C#N (hydrogen cyanide) -> CCC=CC(O)(C#N)CC(C)C", "delta_h_kcal_per_mol": -7.6}
{"reaction": "CCC=CC(=O)CC(C)C + ClCl (chlorine) -> CCC=CC(=O)CC(C)CCl + Cl (hydrogen chloride)", "delta_h_kcal_per_mol": -29.8}
{"reaction": "CCC=CC(=O)CC(N)=O + ClCl (chlorine) -> NC(=O)CC(=O)C=CCCCl + Cl (hydrogen chloride)", "delta_h_kcal_per_mol": -27.9}
{"reaction": "CCC=CC(=O)CC(N)=O + O (water) -> CCC=CC(O)(O)CC(N)=O", "delta_h_kcal_per_mol": -4.8}
{"reaction": "CCC=CC(=O)CC(N)=O + [H][H] (hydrogen) -> CCCCC(=O)CC(N)=O", "delta_h_kcal_per_mol": -26.8}
{"reaction": "CCC=CC(=O)CC(N)=O + C#N (hydrogen cyanide) -> CCC=CC(O)(C#N)CC(N)=O", "delta_h_kcal_per_mol": -9.4}
{"reaction": "CCC=CC(=O)CC(N)=O + CO (methanol) -> CCC=CC(O)(CC(N)=O)OC", "delta_h_kcal_per_mol": -9.2}
{"reaction": "CCC=CC(=O)CC(N)=O + Cl (hydrogen chloride) -> CCCC(Cl)C(=O)CC(N)=O", "delta_h_kcal_per_mol": -10.7}
{"reaction": "CCC=CC(=O)CC(N)=O + O (water) -> CCC(O)CC(=O)CC(N)=O", "delta_h_kcal_per_mol": -10.7}
{"reaction": "CCC=CC(=O)CC(N)=O + BrBr (bromine) -> CCC(Br)C(Br)C(=O)CC(N)=O", "delta_h_kcal_per_mol": -24.9}